# Geometry (computed, gas phase, Å, at the energy minimum)

15
C6H6N2O
N 2.663 0.062 -0.687
O -2.823 -0.617 1.371
H -0.372 -1.200 1.493
C 3.928 -0.353 -0.494
C -2.452 0.870 -0.455
H -2.190 0.503 -1.448
H 0.181 0.709 -0.870
H -3.526 1.012 -0.390
H 1.983 -1.134 0.876
C 1.754 -0.418 0.087
H -1.947 1.824 -0.311
C -2.029 -0.115 0.601
C 0.377 -0.003 -0.080
N 5.046 -0.653 -0.402
C -0.595 -0.487 0.709
SMILES: CC(=O)/C=C/C=N/C#N

15
C6H6N2O
H 1.770 1.437 2.709
O 1.243 -0.401 1.072
C 0.707 0.687 1.019
H -1.580 0.578 -1.625
H -0.669 2.057 0.000
C 1.033 1.785 1.993
N -0.645 -4.273 -2.409
C -0.828 -3.146 -2.197
H 0.215 -1.669 -0.444
H 0.128 2.103 2.512
N -1.122 -1.842 -2.043
C -0.838 0.202 -0.932
H 1.417 2.653 1.455
C -0.513 -1.205 -1.100
C -0.316 1.033 -0.012
SMILES: CC(=O)/C=C\C=N\C#N

17
C6H6F3NO
H -0.671 2.449 0.001
C 1.169 1.854 0.928
C 0.991 0.385 1.063
C 0.401 2.588 -0.137
H -0.405 0.095 -0.494
H 0.700 -2.177 1.335
C -1.444 -2.246 -1.160
O 1.931 2.424 1.684
C 0.180 -0.356 0.294
H 1.577 -0.070 1.853
F -2.082 -3.287 -1.671
H 0.644 3.643 -0.081
N -0.616 -2.671 -0.090
C 0.085 -1.796 0.524
F -0.747 -1.677 -2.155
F -2.374 -1.361 -0.769
H 0.658 2.203 -1.124
SMILES: CC(=O)/C=C/C=N\C(F)(F)F